## Reaction enthalpies from bond strengths, computed (gas phase, 298.15 K, bond dissociation enthalpies in kcal/mol, ±0.5 kcal/mol)

C#Cc1ccnnc1 + F → C#CF + c1ccnnc1; broken C-C in C#Cc1ccnnc1 137.3, F-H in F 136.3; formed C-F in C#CF 129.6, C-H in c1ccnnc1 111.2; ΔH 273.6 - 240.8 = 32.8 kcal/mol